Bond dissociation enthalpies (computed, gas phase, 298.15 K, from a machine-learned potential, ±0.03 eV)

COC1CCN(C(N)=O)CC1:

| bond | radicals formed | bond dissociation enthalpy (eV) |
| --- | --- | --- |
| N-H | COC1CCN(C([NH])=O)CC1 + hydrogen atom, [H] | 4.587 |
| C-H | COC1[CH]CN(C(N)=O)CC1 + hydrogen atom, [H] | 4.350 |
| C-H | CO[C]1CCN(C(N)=O)CC1 + hydrogen atom, [H] | 4.119 |
| C-H | [CH2]OC1CCN(C(N)=O)CC1 + hydrogen atom, [H] | 4.099 |
| C-N | COC1CCN([C]=O)CC1 + amino radical, [NH2] | 4.063 |
| C-H | COC1C[CH]N(C(N)=O)CC1 + hydrogen atom, [H] | 3.961 |
| C-N | COC1CC[N]CC1 + N[C]=O | 3.858 |
| C-O | methoxy radical, C[O] + NC(=O)N1CC[CH]CC1 | 3.722 |
| C-O | methyl radical, [CH3] + NC(=O)N1CCC([O])CC1 | 3.621 |

NC(=O)N1CCC(c2ccccc2)CC1=O:

| bond | radicals formed | bond dissociation enthalpy (eV) |
| --- | --- | --- |
| N-H | [NH]C(=O)N1CCC(c2ccccc2)CC1=O + hydrogen atom, [H] | 4.931 |
| C-H | NC(=O)N1CCC(c2cc[c]cc2)CC1=O + hydrogen atom, [H] | 4.904 |
| C-H | NC(=O)N1CCC(c2c[c]ccc2)CC1=O + hydrogen atom, [H] | 4.886 |
| C-H | NC(=O)N1CCC(c2[c]cccc2)CC1=O + hydrogen atom, [H] | 4.852 |
| C-N | amino radical, [NH2] + O=[C]N1CCC(c2ccccc2)CC1=O | 4.481 |
| C-N | N[C]=O + O=C1CC(c2ccccc2)CC[N]1 | 4.337 |
| C-C | NC(=O)N1CC[CH]CC1=O + phenyl radical, [c]1ccccc1 | 4.333 |
| C-H | NC(=O)N1C[CH]C(c2ccccc2)CC1=O + hydrogen atom, [H] | 4.273 |
| C-H | NC(=O)N1[CH]CC(c2ccccc2)CC1=O + hydrogen atom, [H] | 4.070 |
| C-H | NC(=O)N1CCC(c2ccccc2)[CH]C1=O + hydrogen atom, [H] | 3.995 |
| C-H | NC(=O)N1CC[C](c2ccccc2)CC1=O + hydrogen atom, [H] | 3.707 |

C#CCC=Cc1cccc(CC)c1:

| bond | radicals formed | bond dissociation enthalpy (eV) |
| --- | --- | --- |
| C-H | [C]#CCC=Cc1cccc(CC)c1 + hydrogen atom, [H] | 5.782 |
| C-C | [CH]=CCC#C + CCc1c[c]ccc1 | 5.085 |
| C-H | C#CCC=Cc1cc[c]c(CC)c1 + hydrogen atom, [H] | 4.892 |
| C-H | C#CCC=Cc1c[c]cc(CC)c1 + hydrogen atom, [H] | 4.872 |
| C-H | C#CCC=Cc1[c]ccc(CC)c1 + hydrogen atom, [H] | 4.862 |
| C-H | C#CCC=Cc1[c]c(CC)ccc1 + hydrogen atom, [H] | 4.846 |
| C-H | C#CC[C]=Cc1cccc(CC)c1 + hydrogen atom, [H] | 4.741 |
| C-C | [C]#C + [CH2]C=Cc1cccc(CC)c1 | 4.577 |
| C-H | C#CCC=[C]c1cccc(CC)c1 + hydrogen atom, [H] | 4.534 |
| C-C | C#CCC=Cc1c[c]ccc1 + ethyl radical, [CH2]C | 4.427 |
| C-H | C#CCC=Cc1cccc(C[CH2])c1 + hydrogen atom, [H] | 4.411 |
| C-C | C#C[CH2] + [CH]=Cc1cccc(CC)c1 | 3.886 |
| C-H | C#CCC=Cc1cccc([CH]C)c1 + hydrogen atom, [H] | 3.812 |
| C-C | C#CCC=Cc1cccc([CH2])c1 + methyl radical, [CH3] | 3.384 |
| C-H | C#C[CH]C=Cc1cccc(CC)c1 + hydrogen atom, [H] | 3.257 |

CC(=O)CC(=O)c1cccc(C(N)=O)c1:

| bond | radicals formed | bond dissociation enthalpy (eV) |
| --- | --- | --- |
| C-H | CC(=O)CC(=O)c1[c]ccc(C(N)=O)c1 + hydrogen atom, [H] | 4.956 |
| C-H | CC(=O)CC(=O)c1cc[c]c(C(N)=O)c1 + hydrogen atom, [H] | 4.915 |
| C-H | CC(=O)CC(=O)c1c[c]cc(C(N)=O)c1 + hydrogen atom, [H] | 4.899 |
| N-H | CC(=O)CC(=O)c1cccc(C([NH])=O)c1 + hydrogen atom, [H] | 4.871 |
| C-H | CC(=O)CC(=O)c1[c]c(C(N)=O)ccc1 + hydrogen atom, [H] | 4.768 |
| C-C | CC(=O)CC(=O)c1c[c]ccc1 + N[C]=O | 4.420 |
| C-C | CC(=O)C[C]=O + NC(=O)c1c[c]ccc1 | 4.364 |
| C-N | CC(=O)CC(=O)c1cccc([C]=O)c1 + amino radical, [NH2] | 4.347 |
| C-H | [CH2]C(=O)CC(=O)c1cccc(C(N)=O)c1 + hydrogen atom, [H] | 4.162 |
| C-H | CC(=O)[CH]C(=O)c1cccc(C(N)=O)c1 + hydrogen atom, [H] | 4.091 |
| C-C | methyl radical, [CH3] + NC(=O)c1cccc(C(=O)C[C]=O)c1 | 3.788 |
| C-C | [CH2]C(C)=O + NC(=O)c1cccc([C]=O)c1 | 3.455 |
| C-C | acetyl radical, C[C]=O + [CH2]C(=O)c1cccc(C(N)=O)c1 | 3.408 |